**Calculated conformers (isolated molecules, atoms numbered as in the SMILES, hydrogens last, ±0.004 eV)**

C#CO/N=C\c1cnnc(C(=O)Nc2ccc3ccccc3c2)c1:

| conformer | shape | relative energy (eV) |
| --- | --- | --- |
| 1 | C2-O3-N4-C5 -177°; N4-C5-C6-C7 -17°; N9-C10-C11-O12 180°; C10-C11-N13-C14 179°; C11-N13-C14-C15 180°; hydrogen bond N13-H···N9 2.13 Å | 0.000 |
| 2 | C2-O3-N4-C5 -179°; N4-C5-C6-C7 180°; N9-C10-C11-O12 180°; C10-C11-N13-C14 -180°; C11-N13-C14-C15 179°; hydrogen bond N13-H···N9 2.12 Å | 0.001 |
| 3 | C2-O3-N4-C5 178°; N4-C5-C6-C7 10°; N9-C10-C11-O12 -180°; C10-C11-N13-C14 179°; C11-N13-C14-C15 3°; hydrogen bond N13-H···N9 2.12 Å | 0.027 |
| 4 | C2-O3-N4-C5 176°; N4-C5-C6-C7 15°; N9-C10-C11-O12 -179°; C10-C11-N13-C14 -178°; C11-N13-C14-C15 2°; hydrogen bond N13-H···N9 2.12 Å | 0.029 |
| 5 | C2-O3-N4-C5 -178°; N4-C5-C6-C7 171°; N9-C10-C11-O12 179°; C10-C11-N13-C14 -179°; C11-N13-C14-C15 -4°; hydrogen bond N13-H···N9 2.11 Å | 0.031 |

C#CO/N=C\n1ccnn1:

| conformer | shape | relative energy (eV) |
| --- | --- | --- |
| 1 | C2-O3-N4-C5 -180°; N4-C5-N6-C7 0° | 0.000 |
| 2 | C2-O3-N4-C5 180°; N4-C5-N6-C7 -180° | 0.263 |

C#CONC(C)(C)c1ncc(C(=O)Oc2cnnnc2C(=O)O)[nH]1:

| conformer | shape | relative energy (eV) |
| --- | --- | --- |
| 1 | C2-O3-N4-C5 -130°; O3-N4-C5-C6 -50°; N4-C5-C8-N9 -158°; C10-C11-C12-O13 -8°; C11-C12-O14-C15 165°; hydrogen bond O23-H···N19 1.96 Å; hydrogen bond N24-H···O22 2.27 Å | 0.000 |
| 2 | C2-O3-N4-C5 -118°; O3-N4-C5-C6 -177°; N4-C5-C8-N9 -131°; C10-C11-C12-O13 179°; C11-C12-O14-C15 -168°; hydrogen bond O23-H···N19 1.98 Å; hydrogen bond N24-H···O3 2.19 Å | 0.077 |
| 3 | C2-O3-N4-C5 -119°; O3-N4-C5-C6 71°; N4-C5-C8-N9 -83°; C10-C11-C12-O13 1°; C11-C12-O14-C15 -144°; hydrogen bond N24-H···O22 1.97 Å | 0.105 |
| 4 | C2-O3-N4-C5 -118°; O3-N4-C5-C6 62°; N4-C5-C8-N9 149°; C10-C11-C12-O13 -5°; C11-C12-O14-C15 166°; hydrogen bond O23-H···N19 1.99 Å | 0.124 |

C#CON[C@@H]1[C@@H](NC(=O)Nc2cnno2)NCC[C@@H]1C(=O)NC:

| conformer | shape | relative energy (eV) |
| --- | --- | --- |
| 1 | C2-O3-N4-C5 90°; O3-N4-C5-C6 178°; C5-C6-N7-C8 -171°; C6-N7-C8-O9 152°; N7-C8-N10-C11 -177°; hydrogen bond N10-H···N16 1.94 Å; hydrogen bond N16-H···O21 2.11 Å | 0.000 |
| 2 | C2-O3-N4-C5 -129°; O3-N4-C5-C6 -164°; C5-C6-N7-C8 66°; C6-N7-C8-O9 -155°; N7-C8-N10-C11 179°; hydrogen bond N10-H···N16 1.94 Å | 0.111 |
| 3 | C2-O3-N4-C5 -96°; O3-N4-C5-C6 -166°; C5-C6-N7-C8 65°; C6-N7-C8-O9 14°; N7-C8-N10-C11 34°; N4 on C5 equatorial; N7 on C6 equatorial; C20 on C19 axial; hydrogen bond N4-H···O21 2.12 Å; hydrogen bond N16-H···O9 2.17 Å | 0.192 |